## Bond lengths and angles (computed, isolated molecules, atoms numbered as in the SMILES, hydrogens last)

### COC/C(C[N+](=O)[O-])=N\O

bond	length (Å)
C1-O2	1.412
O2-C3	1.407
C3-C4	1.498
C4-C5	1.489
C5-N6	1.503
N6=O7	1.218
N6-O8	1.220
C4=N9	1.276
N9-O10	1.398

angle	value (degrees)
C1-O2-C3	111.5
O2-C3-C4	107.8
C3-C4-C5	119.9
C3-C4-N9	124.4
C5-C4-N9	115.7
C4-C5-N6	111.2
C5-N6-O7	116.3
C5-N6-O8	118.0
O7-N6-O8	125.7
C4-N9-O10	110.6

### COC/C(C[Si](C)(C)C)=N/O

bond	length (Å)
C1-O2	1.413
O2-C3	1.413
C3-C4	1.506
C4-C5	1.486
C5-Si6	1.892
Si6-C7	1.863
Si6-C8	1.867
Si6-C9	1.869
C4=N10	1.281
N10-O11	1.410

angle	value (degrees)
C1-O2-C3	112.0
O2-C3-C4	112.2
C3-C4-C5	119.1
C3-C4-N10	114.9
C5-C4-N10	126.0
C4-C5-Si6	114.2
C5-Si6-C7	110.4
C5-Si6-C8	106.9
C5-Si6-C9	109.8
C7-Si6-C8	110.6
C7-Si6-C9	109.4
C8-Si6-C9	109.7
C4-N10-O11	111.3

### COC/C(C[Si](C)(C)C)=N\O

bond	length (Å)
C1-O2	1.409
O2-C3	1.407
C3-C4	1.503
C4-C5	1.490
C5-Si6	1.891
Si6-C7	1.868
Si6-C8	1.865
Si6-C9	1.868
C4=N10	1.280
N10-O11	1.417

angle	value (degrees)
C1-O2-C3	111.0
O2-C3-C4	109.8
C3-C4-C5	120.6
C3-C4-N10	121.4
C5-C4-N10	117.9
C4-C5-Si6	113.1
C5-Si6-C7	111.2
C5-Si6-C8	108.0
C5-Si6-C9	107.5
C7-Si6-C8	109.6
C7-Si6-C9	109.9
C8-Si6-C9	110.5
C4-N10-O11	110.4

### COC/C(Cc1ccc(Cl)cc1)=N/O

bond	length (Å)
C1-O2	1.415
O2-C3	1.410
C3-C4	1.505
C4-C5	1.505
C5-C6	1.512
C6:C7	1.395
C7:C8	1.389
C8:C9	1.388
C9-Cl10	1.732
C9:C11	1.387
C11:C12	1.390
C4=N13	1.278
N13-O14	1.407
C12:C6	1.393

angle	value (degrees)
C1-O2-C3	112.3
O2-C3-C4	112.5
C3-C4-C5	118.9
C3-C4-N13	115.3
C5-C4-N13	125.8
C4-C5-C6	112.3
C5-C6-C7	120.6
C5-C6-C12	120.7
C7-C6-C12	118.8
C6-C7-C8	120.9
C7-C8-C9	119.2
C8-C9-Cl10	119.5
C8-C9-C11	121.0
Cl10-C9-C11	119.5